Relaxed molecules, calculated positions (Å). Atoms in the order of the SMILES, hydrogens last

# CC(=O)C[C@@H](Br)Cc1ccc(Cl)cc1

atom x y z
C1 -0.342 -1.954 2.469
C2 -0.252 -2.158 0.982
O3 0.583 -2.877 0.476
C4 -1.274 -1.409 0.151
C5 -0.950 -1.392 -1.330
Br6 -2.477 -0.574 -2.254
C7 0.349 -0.674 -1.701
C8 0.554 0.647 -1.011
C9 -0.018 1.822 -1.500
C10 0.148 3.031 -0.836
C11 0.898 3.067 0.332
Cl12 1.110 4.569 1.166
C13 1.489 1.917 0.836
C14 1.314 0.716 0.157
H15 -0.049 -0.929 2.701
H16 0.316 -2.649 2.981
H17 -1.369 -2.080 2.812
H18 -1.375 -0.392 0.536
H19 -2.240 -1.895 0.315
H20 -0.920 -2.403 -1.723
H21 0.376 -0.550 -2.783
H22 1.158 -1.351 -1.426
H23 -0.602 1.793 -2.409
H24 -0.295 3.939 -1.217
H25 2.082 1.966 1.737
H26 1.787 -0.181 0.537

# C=C[C@@H](C#CC)S/C=C\O

atom x y z
C1 -0.788 -1.520 2.013
C2 -0.023 -0.475 2.320
C3 0.891 0.226 1.361
C4 1.030 -0.422 0.067
C5 1.095 -0.906 -1.037
C6 1.169 -1.456 -2.386
S7 0.335 1.978 1.140
C8 -1.226 1.743 0.380
C9 -1.353 1.827 -0.952
O10 -0.359 2.033 -1.830
H11 -0.771 -1.951 1.022
H12 -1.437 -1.965 2.751
H13 -0.052 -0.044 3.313
H14 1.873 0.355 1.821
H15 0.616 -2.391 -2.455
H16 2.202 -1.650 -2.668
H17 0.743 -0.753 -3.100
H18 -2.096 1.567 0.993
H19 -2.317 1.739 -1.435
H20 0.464 2.062 -1.318

# CP(C)CSSCC=O

atom x y z
C1 0.731 1.953 -0.897
P2 -0.899 2.095 -0.066
C3 -2.019 1.786 -1.489
C4 -0.977 0.473 0.816
S5 -0.775 -0.979 -0.254
S6 -0.653 -2.511 1.078
C7 1.080 -2.414 1.615
C8 2.001 -2.506 0.430
O9 2.828 -1.670 0.168
H10 0.810 1.077 -1.540
H11 1.517 1.906 -0.144
H12 0.891 2.851 -1.493
H13 -2.006 2.668 -2.130
H14 -3.038 1.648 -1.131
H15 -1.731 0.918 -2.082
H16 -0.178 0.480 1.558
H17 -1.931 0.403 1.337
H18 1.274 -1.501 2.172
H19 1.220 -3.281 2.264
H20 1.855 -3.393 -0.211

# C=C[C@@H](N/C=C/B(O)O)C1CCC1

atom x y z
C1 -0.544 2.075 -1.932
C2 -0.514 1.763 -0.639
C3 -0.635 0.367 -0.109
N4 0.509 0.056 0.738
C5 1.778 0.036 0.224
C6 2.851 -0.586 0.756
B7 4.229 -0.468 0.091
O8 5.367 -1.067 0.581
O9 4.371 0.261 -1.061
C10 -1.901 0.215 0.724
C11 -3.193 0.245 -0.124
C12 -3.216 -1.301 -0.098
C13 -2.226 -1.259 1.087
H14 -0.475 3.100 -2.268
H15 -0.634 1.308 -2.691
H16 -0.404 2.539 0.112
H17 -0.694 -0.325 -0.962
H18 0.327 -0.613 1.467
H19 1.896 0.621 -0.682
H20 2.708 -1.165 1.664
H21 5.208 -1.557 1.386
H22 5.279 0.251 -1.365
H23 -1.853 0.915 1.559
H24 -3.130 0.736 -1.092
H25 -4.026 0.670 0.435
H26 -4.174 -1.784 0.073
H27 -2.763 -1.729 -0.991
H28 -1.402 -1.973 1.072
H29 -2.737 -1.333 2.045